Computed enthalpies of isomers (isolated molecules, 298.15 K)

C18H33NO3S (±1.4 kJ/mol):

isomer: enthalpy above the lowest of these (kJ/mol)
CC(C)(C)[C@@]12CCCC[C@@H](S(=O)(=O)C3CCNCC3)[C@@H]1OCC2: 0.0
CC(C)(C)[C@@]12CCCC[C@H](S(=O)(=O)C3CCNCC3)[C@@H]1OCC2: 2.7
CC(C)(C)[C@@]12CCCC[C@H](S(=O)(=O)C3CCNCC3)[C@H]1OCC2: 28.6
CC(C)(C)[C@@]12CCCC[C@@H](S(=O)(=O)C3CCNCC3)[C@H]1OCC2: 44.8

C8H8F2 (±0.8 kJ/mol):

C#CC/C=C/C=C/C(F)F: 0.0
C#CC/C=C/C=C\C(F)F: 7.4
C#CC/C=C\C=C\C(F)F: 9.9
C#CC/C=C\C=C/C(F)F: 18.7

C5H4N4O2 (±2 kJ/mol):

COC(=O)n1cnnc1C#N: 0.0
N#CCC(=O)CC(=O)N=[N+]=[N-]: 79.2
C#Cn1cc([N+](=O)[O-])nc1N: 367.0
C=Cc1nncnc1[N+](=O)[O-]: 367.9
O=[N+]([O-])[C@@H]1Cc2nncnc21: 409.1

C4H3NO2S2 (±1.7 kJ/mol):

O=C(O)c1csc(S)n1: 0.0
O=[N+]([O-])c1cscc1S: 332.7